# Conformers of COc1ccc([C@H](NOC(C)=O)C(=O)O)cc1 (calculated, isolated molecules, atoms numbered as in the SMILES, hydrogens last, from a machine-learned potential, ±0.4 kJ/mol)

conformer: shape | energy above the lowest (kJ/mol)
1: C1-O2-C3-C4 0°; C5-C6-C7-N8 59°; C6-C7-N8-O9 173°; C7-N8-O9-C10 -91°; N8-O9-C10-C11 179°; hydrogen bond N8-H···O12 2.09 Å | 0.00
2: C1-O2-C3-C4 -180°; C5-C6-C7-N8 -120°; C6-C7-N8-O9 54°; C7-N8-O9-C10 -114°; N8-O9-C10-C11 176°; hydrogen bond N8-H···O12 2.01 Å | 0.27
3: C1-O2-C3-C4 0°; C5-C6-C7-N8 -138°; C6-C7-N8-O9 75°; C7-N8-O9-C10 85°; N8-O9-C10-C11 -178° | 2.45
4: C1-O2-C3-C4 -180°; C5-C6-C7-N8 -95°; C6-C7-N8-O9 68°; C7-N8-O9-C10 -110°; N8-O9-C10-C11 175°; hydrogen bond N8-H···O12 1.98 Å | 3.44
5: C1-O2-C3-C4 180°; C5-C6-C7-N8 83°; C6-C7-N8-O9 -49°; C7-N8-O9-C10 106°; N8-O9-C10-C11 -177°; hydrogen bond N8-H···O12 1.99 Å | 4.78